# Conformers (calculated, gas phase, atoms numbered as in the SMILES, hydrogens last, ±0.1 kcal/mol)

## CC(=O)[C@@H](C)O[C@](O)([C@@H](Oc1onnc1F)S(C)(=O)=O)C(F)(F)F

conformer  shape                                                                                                                         ΔE (kcal/mol)
1          C1-C2-C4-C5 93°; C2-C4-O6-C7 82°; C4-O6-C7-O8 -42°; O6-C7-O8-H32 -80°; O6-C7-C9-O10 -55°; hydrogen bond O8-H···O20 1.85 Å     0.00
2          C1-C2-C4-C5 -116°; C2-C4-O6-C7 127°; C4-O6-C7-O8 -52°; O6-C7-O8-H32 -68°; O6-C7-C9-O10 -63°; hydrogen bond O8-H···O20 1.88 Å  5.05
3          C1-C2-C4-C5 55°; C2-C4-O6-C7 69°; C4-O6-C7-O8 -85°; O6-C7-O8-H32 32°; O6-C7-C9-O10 -55°; hydrogen bond O8-H···O3 1.72 Å       5.05
4          C1-C2-C4-C5 56°; C2-C4-O6-C7 68°; C4-O6-C7-O8 -85°; O6-C7-O8-H32 32°; O6-C7-C9-O10 -55°; hydrogen bond O8-H···O3 1.72 Å       5.35
5          C1-C2-C4-C5 98°; C2-C4-O6-C7 82°; C4-O6-C7-O8 -21°; O6-C7-O8-H32 -160°; O6-C7-C9-O10 65°; hydrogen bond O8-H···O19 1.92 Å     7.07

## CC(=O)[C@@H](C)O[C@](O)([C@H](Oc1onnc1F)S(C)(=O)=O)C(F)(F)F

conformer  shape                                                                                                                                                       ΔE (kcal/mol)
1          C1-C2-C4-C5 -96°; C2-C4-O6-C7 86°; C4-O6-C7-O8 -33°; O6-C7-O8-H32 -163°; O6-C7-C9-O10 -56°; hydrogen bond O8-H···O20 1.92 Å                                 0.00
2          C1-C2-C4-C5 50°; C2-C4-O6-C7 86°; C4-O6-C7-O8 -35°; O6-C7-O8-H32 -64°; O6-C7-C9-O10 -173°; hydrogen bond O8-H···O3 2.20 Å; hydrogen bond O8-H···O20 2.07 Å  1.17
3          C1-C2-C4-C5 100°; C2-C4-O6-C7 79°; C4-O6-C7-O8 -49°; O6-C7-O8-H32 -163°; O6-C7-C9-O10 155°                                                                  2.24
4          C1-C2-C4-C5 89°; C2-C4-O6-C7 109°; C4-O6-C7-O8 33°; O6-C7-O8-H32 68°; O6-C7-C9-O10 54°                                                                      2.78
5          C1-C2-C4-C5 -100°; C2-C4-O6-C7 118°; C4-O6-C7-O8 -43°; O6-C7-O8-H32 -71°; O6-C7-C9-O10 64°                                                                  2.83

## C=C(/C=C\c1ccc(C#N)cc1)CF

conformer  shape                                                   ΔE (kcal/mol)
1          C1-C2-C3-C4 -54°; C3-C4-C5-C6 139°; C1-C2-C13-F14 119°  0.00
2          C1-C2-C3-C4 -126°; C3-C4-C5-C6 -153°; C1-C2-C13-F14 8°  0.39
3          C1-C2-C3-C4 -180°; C3-C4-C5-C6 91°; C1-C2-C13-F14 0°    0.50
4          C1-C2-C3-C4 47°; C3-C4-C5-C6 41°; C1-C2-C13-F14 2°      0.63
5          C1-C2-C3-C4 44°; C3-C4-C5-C6 -139°; C1-C2-C13-F14 121°  0.80